Effects of one substituent, computed (isolated molecules, 298.15 K, ±0.5 kcal/mol):

Bond dissociation enthalpy

substituent	molecule	product	bond dissociation enthalpy (kcal/mol)
2-furyl	O=NC(CCl)c1ccco1	[N]=O + ClC[CH]c1ccco1	22.1
2-thienyl	O=NC(CCl)c1cccs1	[N]=O + ClC[CH]c1cccs1	23.4
4-chlorophenyl	O=NC(CCl)c1ccc(Cl)cc1	[N]=O + ClC[CH]c1ccc(Cl)cc1	26.1
4-fluorophenyl	O=NC(CCl)c1ccc(F)cc1	[N]=O + Fc1ccc([CH]CCl)cc1	26.5
cyano	N#CC(CCl)N=O	N#C[CH]CCl + [N]=O	26.8
phenoxy	O=NC(CCl)Oc1ccccc1	[N]=O + ClC[CH]Oc1ccccc1	33.5
methyl	CC(CCl)N=O	C[CH]CCl + [N]=O	37.3
H	O=NCCCl	[N]=O + [CH2]CCl	38.0

substituent	molecule	product	bond dissociation enthalpy (kcal/mol)
formyl	COP(=O)(CCC=O)OC	[CH2]P(=O)(OC)OC + [CH2]C=O	84.2
amino	COP(=O)(CCN)OC	[CH2]P(=O)(OC)OC + [CH2]N	84.2
isopropyl	COP(=O)(CCC(C)C)OC	[CH2]P(=O)(OC)OC + [CH2]C(C)C	89.9
H	CCP(=O)(OC)OC	[CH3] + [CH2]P(=O)(OC)OC	90.2
aminomethyl	COP(=O)(CCCN)OC	[CH2]P(=O)(OC)OC + [CH2]CN	91.5
benzyl	COP(=O)(CCCc1ccccc1)OC	[CH2]P(=O)(OC)OC + [CH2]Cc1ccccc1	92.0
trifluoromethyl	COP(=O)(CCC(F)(F)F)OC	[CH2]P(=O)(OC)OC + [CH2]C(F)(F)F	93.3

Imine formation with methylamine with CN

substituent	molecule	product	reaction enthalpy (kcal/mol)
vinyl	C=CCC(=O)c1cccc(C(C)C)c1	C=CCC(=NC)c1cccc(C(C)C)c1 + O	-0.4
mercapto	CC(C)c1cccc(C(=O)CS)c1	CN=C(CS)c1cccc(C(C)C)c1 + O	-0.2
ethynyl	C#CCC(=O)c1cccc(C(C)C)c1	C#CCC(=NC)c1cccc(C(C)C)c1 + O	-0.1
isopropyl	CC(C)CC(=O)c1cccc(C(C)C)c1	CN=C(CC(C)C)c1cccc(C(C)C)c1 + O	0.6
carbamoyl	CC(C)c1cccc(C(=O)CC(N)=O)c1	CN=C(CC(N)=O)c1cccc(C(C)C)c1 + O	0.9
ethyl	CCCC(=O)c1cccc(C(C)C)c1	CCCC(=NC)c1cccc(C(C)C)c1 + O	0.9
aminomethyl	CC(C)c1cccc(C(=O)CCN)c1	CN=C(CCN)c1cccc(C(C)C)c1 + O	2.5
hydroxy	CC(C)c1cccc(C(=O)CO)c1	CN=C(CO)c1cccc(C(C)C)c1 + O	5.3